Bond lengths and angles, calculated (isolated molecules, atoms numbered as in the SMILES, hydrogens last)

**CSCCc1cccc(Cc2ccccc2)c1**

bond: length (Å)
C1-S2: 1.804
S2-C3: 1.811
C3-C4: 1.532
C4-C5: 1.501
C5:C6: 1.394
C6:C7: 1.391
C7:C8: 1.390
C8:C9: 1.394
C9-C10: 1.508
C10-C11: 1.512
C11:C12: 1.392
C12:C13: 1.393
C13:C14: 1.389
C14:C15: 1.392
C15:C16: 1.389
C9:C17: 1.393
C17:C5: 1.394
C16:C11: 1.397
C1-H18: 1.088
C1-H19: 1.088
C1-H20: 1.087
C3-H21: 1.090
C3-H22: 1.091
C4-H23: 1.093
C4-H24: 1.090
C6-H25: 1.083
C7-H26: 1.081
C8-H27: 1.083
C10-H28: 1.091
C10-H29: 1.090
C12-H30: 1.083
C13-H31: 1.081
C14-H32: 1.081
C15-H33: 1.082
C16-H34: 1.083
C17-H35: 1.083

angle: value (degrees)
C1-S2-C3: 101.1
S2-C3-C4: 115.2
C3-C4-C5: 112.5
C4-C5-C6: 120.8
C4-C5-C17: 120.3
C6-C5-C17: 118.8
C5-C6-C7: 120.4
C6-C7-C8: 120.1
C7-C8-C9: 120.4
C8-C9-C10: 120.6
C8-C9-C17: 118.8
C10-C9-C17: 120.5
C9-C10-C11: 111.7
C10-C11-C12: 120.9

**CSCCc1cccc(Cl)c1**

bond: length (Å)
C1-S2: 1.804
S2-C3: 1.809
C3-C4: 1.531
C4-C5: 1.502
C5:C6: 1.393
C6:C7: 1.391
C7:C8: 1.390
C8:C9: 1.389
C9-Cl10: 1.733
C9:C11: 1.387
C11:C5: 1.395
C1-H12: 1.088
C1-H13: 1.087
C1-H14: 1.088
C3-H15: 1.090
C3-H16: 1.091
C4-H17: 1.093
C4-H18: 1.090
C6-H19: 1.081
C7-H20: 1.081
C8-H21: 1.080
C11-H22: 1.082

angle: value (degrees)
C1-S2-C3: 101.3
S2-C3-C4: 115.0
C3-C4-C5: 112.8
C4-C5-C6: 121.2
C4-C5-C11: 119.8
C6-C5-C11: 119.0
C5-C6-C7: 120.5
C6-C7-C8: 120.6
C7-C8-C9: 118.6
C8-C9-Cl10: 119.3
C8-C9-C11: 121.4
Cl10-C9-C11: 119.2
C9-C11-C5: 119.9

**CSCCc1cccc(F)c1**

bond: length (Å)
C1-S2: 1.804
S2-C3: 1.809
C3-C4: 1.531
C4-C5: 1.502
C5:C6: 1.393
C6:C7: 1.392
C7:C8: 1.390
C8:C9: 1.383
C9-F10: 1.344
C9:C11: 1.381
C11:C5: 1.396
C1-H12: 1.088
C1-H13: 1.087
C1-H14: 1.088
C3-H15: 1.090
C3-H16: 1.091
C4-H17: 1.090
C4-H18: 1.093
C6-H19: 1.081
C7-H20: 1.081
C8-H21: 1.079
C11-H22: 1.082

angle: value (degrees)
C1-S2-C3: 101.3
S2-C3-C4: 115.0
C3-C4-C5: 112.9
C4-C5-C6: 121.2
C4-C5-C11: 119.8
C6-C5-C11: 119.0
C5-C6-C7: 120.6
C6-C7-C8: 120.6
C7-C8-C9: 117.9
C8-C9-F10: 118.8
C8-C9-C11: 122.6
F10-C9-C11: 118.6
C9-C11-C5: 119.2

**CSCCc1cccc(OC(C)=O)c1**

bond: length (Å)
C1-S2: 1.804
S2-C3: 1.809
C3-C4: 1.532
C4-C5: 1.502
C5:C6: 1.396
C6:C7: 1.389
C7:C8: 1.391
C8:C9: 1.383
C9-O10: 1.395
O10-C11: 1.362
C11-C12: 1.497
C11=O13: 1.199
C9:C14: 1.385
C14:C5: 1.392
C1-H15: 1.087
C1-H16: 1.086
C1-H17: 1.088
C3-H18: 1.090
C3-H19: 1.091
C4-H20: 1.093
C4-H21: 1.090
C6-H22: 1.083
C7-H23: 1.081
C8-H24: 1.080
C12-H25: 1.088
C12-H26: 1.088
C12-H27: 1.084
C14-H28: 1.081

angle: value (degrees)
C1-S2-C3: 101.4
S2-C3-C4: 114.9
C3-C4-C5: 112.8
C4-C5-C6: 120.5
C4-C5-C14: 120.5
C6-C5-C14: 118.9
C5-C6-C7: 120.8
C6-C7-C8: 120.3
C7-C8-C9: 118.5
C8-C9-O10: 118.8
C8-C9-C14: 121.9
O10-C9-C14: 119.2
C9-O10-C11: 116.0
O10-C11-C12: 110.2

**CSc1cccc(CCBr)c1**

bond: length (Å)
C1-S2: 1.795
S2-C3: 1.758
C3:C4: 1.393
C4:C5: 1.393
C5:C6: 1.387
C6:C7: 1.397
C7-C8: 1.506
C8-C9: 1.518
C9-Br10: 1.947
C7:C11: 1.389
C11:C3: 1.399
C1-H12: 1.087
C1-H13: 1.087
C1-H14: 1.088
C4-H15: 1.079
C5-H16: 1.081
C6-H17: 1.082
C8-H18: 1.090
C8-H19: 1.090
C9-H20: 1.085
C9-H21: 1.086
C11-H22: 1.084

angle: value (degrees)
C1-S2-C3: 102.8
S2-C3-C4: 124.4
S2-C3-C11: 116.3
C4-C3-C11: 119.3
C3-C4-C5: 119.7
C4-C5-C6: 120.8
C5-C6-C7: 120.0
C6-C7-C8: 120.5
C6-C7-C11: 119.2
C8-C7-C11: 120.3
C7-C8-C9: 109.5
C8-C9-Br10: 111.2
C7-C11-C3: 121.1

**CSc1cccc(CCC(C)(C)C)c1**

bond: length (Å)
C1-S2: 1.795
S2-C3: 1.759
C3:C4: 1.393
C4:C5: 1.393
C5:C6: 1.387
C6:C7: 1.397
C7-C8: 1.504
C8-C9: 1.530
C9-C10: 1.535
C10-C11: 1.528
C10-C12: 1.528
C10-C13: 1.528
C7:C14: 1.390
C14:C3: 1.399
C1-H15: 1.088
C1-H16: 1.088
C1-H17: 1.087
C4-H18: 1.079
C5-H19: 1.081
C6-H20: 1.082
C8-H21: 1.091
C8-H22: 1.091
C9-H23: 1.095
C9-H24: 1.094
C11-H25: 1.092
C11-H26: 1.091
C11-H27: 1.090
C12-H28: 1.091
C12-H29: 1.091
C12-H30: 1.091
C13-H31: 1.091
C13-H32: 1.091
C13-H33: 1.090
C14-H34: 1.084

angle: value (degrees)
C1-S2-C3: 102.7
S2-C3-C4: 124.3
S2-C3-C14: 116.3
C4-C3-C14: 119.4
C3-C4-C5: 119.5
C4-C5-C6: 120.8
C5-C6-C7: 120.2
C6-C7-C8: 120.8
C6-C7-C14: 118.8
C8-C7-C14: 120.4
C7-C8-C9: 111.1
C8-C9-C10: 116.1
C9-C10-C11: 110.8
C9-C10-C12: 107.8